Conformers, computed (gas phase, atoms numbered as in the SMILES, hydrogens last, ±0.4 kJ/mol):

CC[C@@H]1C(=O)N[C@H]1CCO:

{"conformer": "1", "shape": "C1-C2-C3-C4 -72°; N6-C7-C8-C9 -75°; C7-C8-C9-O10 60°; C8-C9-O10-H23 178°", "energy_above_the_lowest_kj_per_mol": 0.0}
{"conformer": "2", "shape": "C1-C2-C3-C4 173°; N6-C7-C8-C9 -72°; C7-C8-C9-O10 59°; C8-C9-O10-H23 68°", "energy_above_the_lowest_kj_per_mol": 1.4}
{"conformer": "3", "shape": "C1-C2-C3-C4 -72°; N6-C7-C8-C9 -72°; C7-C8-C9-O10 60°; C8-C9-O10-H23 68°", "energy_above_the_lowest_kj_per_mol": 1.5}
{"conformer": "4", "shape": "C1-C2-C3-C4 173°; N6-C7-C8-C9 174°; C7-C8-C9-O10 62°; C8-C9-O10-H23 177°", "energy_above_the_lowest_kj_per_mol": 1.7}
{"conformer": "5", "shape": "C1-C2-C3-C4 -73°; N6-C7-C8-C9 172°; C7-C8-C9-O10 62°; C8-C9-O10-H23 180°", "energy_above_the_lowest_kj_per_mol": 3.6}

O=[N+]([O-])c1ccc(CC[C@@H](F)Cl)cc1:

{"conformer": "1", "shape": "O1-N2-C4-C5 1°; C6-C7-C8-C9 -73°; C7-C8-C9-C10 -58°; C8-C9-C10-F11 178°", "energy_above_the_lowest_kj_per_mol": 0.0}
{"conformer": "2", "shape": "O1-N2-C4-C5 -180°; C6-C7-C8-C9 88°; C7-C8-C9-C10 177°; C8-C9-C10-F11 -59°", "energy_above_the_lowest_kj_per_mol": 1.8}
{"conformer": "3", "shape": "O1-N2-C4-C5 0°; C6-C7-C8-C9 87°; C7-C8-C9-C10 180°; C8-C9-C10-F11 61°", "energy_above_the_lowest_kj_per_mol": 2.9}
{"conformer": "4", "shape": "O1-N2-C4-C5 -1°; C6-C7-C8-C9 74°; C7-C8-C9-C10 67°; C8-C9-C10-F11 -65°", "energy_above_the_lowest_kj_per_mol": 6.4}

O=N[C@@H](CCO)c1ccncc1:

{"conformer": "1", "shape": "O1-N2-C3-C4 104°; N2-C3-C4-C5 176°; C3-C4-C5-O6 58°; C4-C5-O6-H18 -179°; N2-C3-C7-C8 132°", "energy_above_the_lowest_kj_per_mol": 0.0}
{"conformer": "2", "shape": "O1-N2-C3-C4 98°; N2-C3-C4-C5 180°; C3-C4-C5-O6 56°; C4-C5-O6-H18 68°; N2-C3-C7-C8 135°", "energy_above_the_lowest_kj_per_mol": 1.7}
{"conformer": "3", "shape": "O1-N2-C3-C4 114°; N2-C3-C4-C5 -72°; C3-C4-C5-O6 -65°; C4-C5-O6-H18 174°; N2-C3-C7-C8 125°", "energy_above_the_lowest_kj_per_mol": 2.7}
{"conformer": "4", "shape": "O1-N2-C3-C4 118°; N2-C3-C4-C5 -73°; C3-C4-C5-O6 -62°; C4-C5-O6-H18 -72°; N2-C3-C7-C8 125°", "energy_above_the_lowest_kj_per_mol": 6.0}
{"conformer": "5", "shape": "O1-N2-C3-C4 110°; N2-C3-C4-C5 180°; C3-C4-C5-O6 178°; C4-C5-O6-H18 177°; N2-C3-C7-C8 125°", "energy_above_the_lowest_kj_per_mol": 6.1}

CS(=O)(=O)c1ccc(S(N)(=O)=O)cc1Nc1cc(C#N)cnn1:

{"conformer": "1", "shape": "C1-S2-C5-C6 -103°; C7-C8-S9-N10 97°; C8-S9-N10-H29 113°; C13-C14-N15-C16 20°; C14-N15-C16-C17 -172°; hydrogen bond N15-H···O3 1.89 Å", "energy_above_the_lowest_kj_per_mol": 0.0}
{"conformer": "2", "shape": "C1-S2-C5-C6 100°; C7-C8-S9-N10 112°; C8-S9-N10-H29 119°; C13-C14-N15-C16 -5°; C14-N15-C16-C17 173°; hydrogen bond N15-H···O3 1.85 Å", "energy_above_the_lowest_kj_per_mol": 1.1}
{"conformer": "3", "shape": "C1-S2-C5-C6 -100°; C7-C8-S9-N10 -124°; C8-S9-N10-H29 -122°; C13-C14-N15-C16 4°; C14-N15-C16-C17 -172°; hydrogen bond N15-H···O4 1.85 Å", "energy_above_the_lowest_kj_per_mol": 1.1}
{"conformer": "4", "shape": "C1-S2-C5-C6 100°; C7-C8-S9-N10 103°; C8-S9-N10-H29 -113°; C13-C14-N15-C16 -2°; C14-N15-C16-C17 170°; hydrogen bond N15-H···O4 1.85 Å", "energy_above_the_lowest_kj_per_mol": 1.2}
{"conformer": "5", "shape": "C1-S2-C5-C6 108°; C7-C8-S9-N10 89°; C8-S9-N10-H29 116°; C13-C14-N15-C16 -25°; C14-N15-C16-C17 -24°; hydrogen bond N15-H···O3 2.04 Å", "energy_above_the_lowest_kj_per_mol": 5.5}

N[C@@H](CO)C[C@H]1CO1:

{"conformer": "1", "shape": "H9-N1-C2-C3 -76°; N1-C2-C3-O4 -54°; C2-C3-O4-H14 38°; N1-C2-C5-C6 64°; C2-C5-C6-C7 -147°; hydrogen bond O4-H···N1 2.18 Å", "energy_above_the_lowest_kj_per_mol": 0.0}
{"conformer": "2", "shape": "H9-N1-C2-C3 73°; N1-C2-C3-O4 58°; C2-C3-O4-H14 -43°; N1-C2-C5-C6 178°; C2-C5-C6-C7 -139°; hydrogen bond O4-H···N1 2.25 Å", "energy_above_the_lowest_kj_per_mol": 2.7}
{"conformer": "3", "shape": "H9-N1-C2-C3 66°; N1-C2-C3-O4 175°; C2-C3-O4-H14 -80°; N1-C2-C5-C6 -71°; C2-C5-C6-C7 -147°; hydrogen bond O4-H···O8 2.09 Å", "energy_above_the_lowest_kj_per_mol": 2.8}
{"conformer": "4", "shape": "H9-N1-C2-C3 -169°; N1-C2-C3-O4 54°; C2-C3-O4-H14 80°; N1-C2-C5-C6 -62°; C2-C5-C6-C7 -150°; hydrogen bond O4-H···O8 1.96 Å", "energy_above_the_lowest_kj_per_mol": 4.5}
{"conformer": "5", "shape": "H9-N1-C2-C3 164°; N1-C2-C3-O4 -54°; C2-C3-O4-H14 39°; N1-C2-C5-C6 174°; C2-C5-C6-C7 -140°; hydrogen bond O4-H···N1 2.18 Å", "energy_above_the_lowest_kj_per_mol": 5.2}

CC(C)CBC(=O)O:

{"conformer": "1", "shape": "C1-C2-C4-B5 -167°; C2-C4-B5-C6 28°; C4-B5-C6-O7 80°; B5-C6-O8-H19 -179°", "energy_above_the_lowest_kj_per_mol": 0.0}
{"conformer": "2", "shape": "C1-C2-C4-B5 171°; C2-C4-B5-C6 158°; C4-B5-C6-O7 -89°; B5-C6-O8-H19 180°", "energy_above_the_lowest_kj_per_mol": 0.7}
{"conformer": "3", "shape": "C1-C2-C4-B5 65°; C2-C4-B5-C6 -172°; C4-B5-C6-O7 -86°; B5-C6-O8-H19 180°", "energy_above_the_lowest_kj_per_mol": 1.0}
{"conformer": "4", "shape": "C1-C2-C4-B5 62°; C2-C4-B5-C6 179°; C4-B5-C6-O7 -3°; B5-C6-O8-H19 -180°", "energy_above_the_lowest_kj_per_mol": 14.3}